Calculated isomers (gas phase, 298.15 K):

**C10H14O3 (±0.01 eV)**

isomer	enthalpy above the lowest of these (eV)
O=C(/C=C/[C@H](O)[C@H]1CO1)C1CCC1	0.000
O=C(/C=C\[C@H](O)[C@H]1CO1)C1CCC1	0.023
O=C(/C=C/[C@H](O)[C@@H]1CO1)C1CCC1	0.030
O=C(/C=C\[C@H](O)[C@@H]1CO1)C1CCC1	0.049

**C8H16N2O2S2Si (±0.011 eV)**

isomer	enthalpy above the lowest of these (eV)
COC[Si@](C)(c1nnsc1C)[C@@H](S)OC	0.000
COC[Si@](C)(c1nnsc1C)[C@H](S)OC	0.004

**C18H17N3OS (±0.04 eV)**

isomer	enthalpy above the lowest of these (eV)
CC(C)c1ccc2cc(N(CO)c3ncc(C#N)s3)ccc2c1	0.000
NCc1ccc(Cc2cccc(C(=O)Cc3csnn3)c2)cc1	0.804

**C7H13NO (±0.018 eV)**

isomer	enthalpy above the lowest of these (eV)
C[C@H]1CC[C@H](C(N)=O)C1	0.000
N[C@H]1CCC[C@@H](C=O)C1	0.782
C1C[C@H]2OCC[C@H]2CN1	1.207
CC(=O)/C=N/CC(C)C	1.236
C=C[C@H](CN)CC(C)=O	1.424
C=C[C@H](N)OC/C=C/C	2.305

**C10H10O4 (±0.01 eV)**

isomer	enthalpy above the lowest of these (eV)
COC(=O)[C@H]1O[C@@H]1Oc1ccccc1	0.000
COC(=O)[C@H]1O[C@H]1Oc1ccccc1	0.062

**C8H16OSi (±0.009 eV)**

isomer	enthalpy above the lowest of these (eV)
C/C=C/[C@H](C=O)[Si](C)(C)C	0.000
C/C=C\[C@H](C=O)[Si](C)(C)C	0.019

**C8H12O3 (±0.009 eV)**

isomer	enthalpy above the lowest of these (eV)
C=C[C@H](C=O)O/C=C/COC	0.000
C=C[C@H](C=O)O/C=C\COC	0.047

**C5H11BO3 (±0.008 eV)**

isomer	enthalpy above the lowest of these (eV)
CO[C@H]1CC[C@H]1B(O)O	0.000
CO[C@H]1CC[C@@H]1B(O)O	0.109